**Calculated bond strengths (gas phase, 298.15 K, some bonds left out, machine-learned potential, ±2 kJ/mol)**

CC(=O)CPCC1CO1:

| bond | radicals formed | bond dissociation enthalpy (kJ/mol) |
| --- | --- | --- |
| C-P | [CH2]C(C)=O + [PH]CC1CO1 | 288 |
| C-P | CC(=O)C[PH] + [CH2]C1CO1 | 300 |
| C-C | C[C]=O + [CH2]PCC1CO1 | 337 |
| P-H | CC(=O)C[P]CC1CO1 + [H] | 339 |
| C-C | [CH3] + O=[C]CPCC1CO1 | 355 |
| C-H | CC(=O)[CH]PCC1CO1 + [H] | 375 |
| C-C | [CH2]PCC(C)=O + [CH]1CO1 | 388 |
| C-H | CC(=O)CP[CH]C1CO1 + [H] | 393 |
| C-H | [CH2]C(=O)CPCC1CO1 + [H] | 402 |
| C-H | CC(=O)CPC[C]1CO1 + [H] | 429 |
| C-H | CC(=O)CPCC1[CH]O1 + [H] | 436 |

CC(=O)CPCN:

| bond | radicals formed | bond dissociation enthalpy (kJ/mol) |
| --- | --- | --- |
| C-P | CC(=O)C[PH] + [CH2]N | 273 |
| C-P | [CH2]C(C)=O + NC[PH] | 288 |
| P-H | CC(=O)C[P]CN + [H] | 337 |
| C-N | [CH2]PCC(C)=O + [NH2] | 338 |
| C-C | C[C]=O + [CH2]PCN | 340 |
| C-C | [CH3] + NCPC[C]=O | 355 |
| C-H | CC(=O)CP[CH]N + [H] | 361 |
| C-H | CC(=O)[CH]PCN + [H] | 371 |
| C-H | [CH2]C(=O)CPCN + [H] | 403 |
| N-H | CC(=O)CPC[NH] + [H] | 407 |

CC(=O)CPCOc1ccccc1:

| bond | radicals formed | bond dissociation enthalpy (kJ/mol) |
| --- | --- | --- |
| C-O | [CH2]PCC(C)=O + [O]c1ccccc1 | 251 |
| C-P | [CH2]C(C)=O + [PH]COc1ccccc1 | 286 |
| C-P | CC(=O)C[PH] + [CH2]Oc1ccccc1 | 287 |
| C-C | C[C]=O + [CH2]PCOc1ccccc1 | 337 |
| P-H | CC(=O)C[P]COc1ccccc1 + [H] | 338 |
| C-C | [CH3] + O=[C]CPCOc1ccccc1 | 354 |
| C-H | CC(=O)[CH]PCOc1ccccc1 + [H] | 375 |
| C-H | CC(=O)CP[CH]Oc1ccccc1 + [H] | 381 |
| C-O | CC(=O)CPC[O] + [c]1ccccc1 | 393 |
| C-H | [CH2]C(=O)CPCOc1ccccc1 + [H] | 403 |
| C-H | CC(=O)CPCOc1[c]cccc1 + [H] | 469 |
| C-H | CC(=O)CPCOc1c[c]ccc1 + [H] | 470 |
| C-H | CC(=O)CPCOc1cc[c]cc1 + [H] | 475 |

CC(=O)CPCc1ccc([N+](=O)[O-])cc1:

| bond | radicals formed | bond dissociation enthalpy (kJ/mol) |
| --- | --- | --- |
| C-P | CC(=O)C[PH] + [CH2]c1ccc([N+](=O)[O-])cc1 | 263 |
| C-P | [CH2]C(C)=O + O=[N+]([O-])c1ccc(C[PH])cc1 | 293 |
| P-H | CC(=O)C[P]Cc1ccc([N+](=O)[O-])cc1 + [H] | 337 |
| C-C | C[C]=O + [CH2]PCc1ccc([N+](=O)[O-])cc1 | 342 |
| C-C | [CH3] + O=[C]CPCc1ccc([N+](=O)[O-])cc1 | 356 |
| C-H | CC(=O)CP[CH]c1ccc([N+](=O)[O-])cc1 + [H] | 372 |
| C-H | CC(=O)[CH]PCc1ccc([N+](=O)[O-])cc1 + [H] | 375 |
| C-H | [CH2]C(=O)CPCc1ccc([N+](=O)[O-])cc1 + [H] | 402 |
| C-C | [CH2]PCC(C)=O + O=[N+]([O-])c1cc[c]cc1 | 426 |
| C-H | CC(=O)CPCc1[c]cc([N+](=O)[O-])cc1 + [H] | 475 |
| C-H | CC(=O)CPCc1c[c]c([N+](=O)[O-])cc1 + [H] | 483 |

CC(=O)CPc1ccc(N)cc1:

| bond | radicals formed | bond dissociation enthalpy (kJ/mol) |
| --- | --- | --- |
| C-P | [CH2]C(C)=O + Nc1ccc([PH])cc1 | 266 |
| P-H | CC(=O)C[P]c1ccc(N)cc1 + [H] | 322 |
| C-C | C[C]=O + [CH2]Pc1ccc(N)cc1 | 339 |
| C-C | [CH3] + Nc1ccc(PC[C]=O)cc1 | 359 |
| C-P | CC(=O)C[PH] + Nc1cc[c]cc1 | 369 |
| N-H | CC(=O)CPc1ccc([NH])cc1 + [H] | 383 |
| C-H | CC(=O)[CH]Pc1ccc(N)cc1 + [H] | 384 |
| C-H | [CH2]C(=O)CPc1ccc(N)cc1 + [H] | 404 |
| C-N | CC(=O)CPc1cc[c]cc1 + [NH2] | 439 |
| C-H | CC(=O)CPc1[c]cc(N)cc1 + [H] | 469 |
| C-H | CC(=O)CPc1c[c]c(N)cc1 + [H] | 473 |

CC(=O)NCP:

| bond | radicals formed | bond dissociation enthalpy (kJ/mol) |
| --- | --- | --- |
| C-P | [CH2]NC(C)=O + [PH2] | 262 |
| P-H | CC(=O)NC[PH] + [H] | 342 |
| C-C | [CH3] + O=[C]NCP | 369 |
| C-H | CC(=O)N[CH]P + [H] | 372 |
| C-N | CC([NH])=O + [CH2]P | 375 |
| C-N | C[C]=O + [NH]CP | 388 |
| C-H | [CH2]C(=O)NCP + [H] | 412 |
| N-H | CC(=O)[N]CP + [H] | 429 |

CC(=O)NPCC(=O)O:

| bond | radicals formed | bond dissociation enthalpy (kJ/mol) |
| --- | --- | --- |
| C-P | CC(=O)N[PH] + [CH2]C(=O)O | 281 |
| P-H | CC(=O)N[P]CC(=O)O + [H] | 328 |
| N-P | CC([NH])=O + O=C(O)C[PH] | 369 |
| C-C | [CH3] + O=[C]NPCC(=O)O | 369 |
| C-N | C[C]=O + [NH]PCC(=O)O | 372 |
| C-C | [CH2]PNC(C)=O + O=[C]O | 378 |
| C-H | CC(=O)NP[CH]C(=O)O + [H] | 388 |
| N-H | CC(=O)[N]PCC(=O)O + [H] | 406 |
| C-H | [CH2]C(=O)NPCC(=O)O + [H] | 412 |
| C-O | CC(=O)NPC[C]=O + [OH] | 455 |
| O-H | CC(=O)NPCC([O])=O + [H] | 456 |

CC(=O)NPCOc1ccccc1:

| bond | radicals formed | bond dissociation enthalpy (kJ/mol) |
| --- | --- | --- |
| C-O | [CH2]PNC(C)=O + [O]c1ccccc1 | 258 |
| C-P | CC(=O)N[PH] + [CH2]Oc1ccccc1 | 277 |
| P-H | CC(=O)N[P]COc1ccccc1 + [H] | 329 |
| N-P | CC([NH])=O + [PH]COc1ccccc1 | 368 |
| C-C | [CH3] + O=[C]NPCOc1ccccc1 | 369 |
| C-N | C[C]=O + [NH]PCOc1ccccc1 | 374 |
| C-H | CC(=O)NP[CH]Oc1ccccc1 + [H] | 384 |
| C-O | CC(=O)NPC[O] + [c]1ccccc1 | 398 |
| N-H | CC(=O)[N]PCOc1ccccc1 + [H] | 408 |
| C-H | [CH2]C(=O)NPCOc1ccccc1 + [H] | 411 |
| C-H | CC(=O)NPCOc1c[c]ccc1 + [H] | 471 |
| C-H | CC(=O)NPCOc1[c]cccc1 + [H] | 472 |
| C-H | CC(=O)NPCOc1cc[c]cc1 + [H] | 476 |